Conformers (computed, isolated molecules, atoms numbered as in the SMILES, hydrogens last, ±0.1 kcal/mol)

O=[N+]([O-])c1ccc(/C=N/c2ccnc3ccccc23)nc1:

conformer	shape	relative energy (kcal/mol)
1	O1-N2-C4-C5 1°; C6-C7-C8-N9 0°; C8-N9-C10-C11 50°	0.00
2	O1-N2-C4-C5 178°; C6-C7-C8-N9 -180°; C8-N9-C10-C11 -51°	4.42

O=[N+]([O-])c1ccc(/C=N\c2ccnc3ccccc23)nc1:

conformer	shape	relative energy (kcal/mol)
1	O1-N2-C4-C5 -2°; C6-C7-C8-N9 -30°; C8-N9-C10-C11 -73°	0.00
2	O1-N2-C4-C5 178°; C6-C7-C8-N9 -26°; C8-N9-C10-C11 112°	0.24
3	O1-N2-C4-C5 -178°; C6-C7-C8-N9 29°; C8-N9-C10-C11 -113°	0.25

CC(C)(C)[C@H](NO)C(=O)O:

conformer	shape	relative energy (kcal/mol)
1	C1-C2-C5-N6 52°; C2-C5-N6-O7 174°; C5-N6-O7-H22 -123°; C2-C5-C8-O9 82°; C5-C8-O10-H23 180°	0.00
2	C1-C2-C5-N6 173°; C2-C5-N6-O7 178°; C5-N6-O7-H22 -120°; C2-C5-C8-O9 -96°; C5-C8-O10-H23 178°	1.16
3	C1-C2-C5-N6 -52°; C2-C5-N6-O7 173°; C5-N6-O7-H22 113°; C2-C5-C8-O9 -80°; C5-C8-O10-H23 -179°	2.10
4	C1-C2-C5-N6 -166°; C2-C5-N6-O7 103°; C5-N6-O7-H22 -121°; C2-C5-C8-O9 116°; C5-C8-O10-H23 -179°	2.56
5	C1-C2-C5-N6 60°; C2-C5-N6-O7 -90°; C5-N6-O7-H22 117°; C2-C5-C8-O9 9°; C5-C8-O10-H23 -177°	3.06

O=C(/C=C\c1cccs1)OCCF:

conformer	shape	relative energy (kcal/mol)
1	O1-C2-C3-C4 -2°; C3-C4-C5-C6 1°; O1-C2-O10-C11 0°; C2-O10-C11-C12 -82°; O10-C11-C12-F13 -66°	0.00
2	O1-C2-C3-C4 0°; C3-C4-C5-C6 0°; O1-C2-O10-C11 -1°; C2-O10-C11-C12 -179°; O10-C11-C12-F13 69°	0.19
3	O1-C2-C3-C4 163°; C3-C4-C5-C6 -22°; O1-C2-O10-C11 -2°; C2-O10-C11-C12 -80°; O10-C11-C12-F13 -64°	1.77

CS(=O)(=O)c1cccc(C(=O)OCC#N)c1:

conformer	shape	relative energy (kcal/mol)
1	C1-S2-C5-C6 92°; C8-C9-C10-O11 0°; C9-C10-O12-C13 179°; C10-O12-C13-C14 -79°	0.00
2	C1-S2-C5-C6 -92°; C8-C9-C10-O11 177°; C9-C10-O12-C13 180°; C10-O12-C13-C14 -178°	0.39
3	C1-S2-C5-C6 98°; C8-C9-C10-O11 -175°; C9-C10-O12-C13 -178°; C10-O12-C13-C14 79°	0.44

NS(=O)(=O)c1c[nH]nc1[N+](=O)[O-]:

conformer	shape	relative energy (kcal/mol)
1	H13-N1-S2-O3 -175°; N1-S2-C5-C6 -121°; N8-C9-N10-O11 160°; hydrogen bond N1-H···O11 2.19 Å	0.00
2	H13-N1-S2-O3 21°; N1-S2-C5-C6 -120°; N8-C9-N10-O11 -14°	0.96
3	H13-N1-S2-O3 -129°; N1-S2-C5-C6 0°; N8-C9-N10-O11 -180°	4.85